## Computed enthalpies of isomers of C9H16O2 (isolated molecules, 298.15 K, ±0.9 kJ/mol)

isomer: enthalpy above the lowest of these (kJ/mol)
CC(=O)OC/C=C/CC(C)C: 0.0
CC(=O)OC/C=C\CC(C)C: 4.7